# Computed conformers (gas phase, atoms numbered as in the SMILES, hydrogens last, from a machine-learned potential, ±0.4 kJ/mol)

## C[C@H]1CCC[C@@H](Cc2ccccc2)O1

{"conformer": "1", "shape": "C5-C6-C7-C8 -67°; C6-C7-C8-C9 103°; C1 on C2 equatorial; C7 on C6 equatorial", "delta_e_kj_per_mol": 0.0}
{"conformer": "2", "shape": "C5-C6-C7-C8 -172°; C6-C7-C8-C9 99°; C1 on C2 equatorial; C7 on C6 equatorial", "delta_e_kj_per_mol": 0.7}
{"conformer": "3", "shape": "C5-C6-C7-C8 55°; C6-C7-C8-C9 -103°; C1 on C2 equatorial; C7 on C6 equatorial", "delta_e_kj_per_mol": 1.4}
{"conformer": "4", "shape": "C5-C6-C7-C8 54°; C6-C7-C8-C9 -100°", "delta_e_kj_per_mol": 22.6}

## C[C@H](CC=O)C(F)F

{"conformer": "1", "shape": "C1-C2-C3-C4 73°; C2-C3-C4-O5 5°; C1-C2-C6-F7 66°", "delta_e_kj_per_mol": 0.0}
{"conformer": "2", "shape": "C1-C2-C3-C4 -64°; C2-C3-C4-O5 -5°; C1-C2-C6-F7 178°", "delta_e_kj_per_mol": 2.9}
{"conformer": "3", "shape": "C1-C2-C3-C4 74°; C2-C3-C4-O5 7°; C1-C2-C6-F7 62°", "delta_e_kj_per_mol": 3.2}
{"conformer": "4", "shape": "C1-C2-C3-C4 67°; C2-C3-C4-O5 -119°; C1-C2-C6-F7 -60°", "delta_e_kj_per_mol": 6.6}
{"conformer": "5", "shape": "C1-C2-C3-C4 168°; C2-C3-C4-O5 144°; C1-C2-C6-F7 64°", "delta_e_kj_per_mol": 9.8}

## C#CC[N@]1C[C@H]1C(=C)C

{"conformer": "1", "shape": "C2-C3-N4-C5 34°; C5-C6-C7-C8 -39°", "delta_e_kj_per_mol": 0.0}
{"conformer": "2", "shape": "C2-C3-N4-C5 151°; C5-C6-C7-C8 80°", "delta_e_kj_per_mol": 0.2}
{"conformer": "3", "shape": "C2-C3-N4-C5 -84°; C5-C6-C7-C8 77°", "delta_e_kj_per_mol": 0.4}
{"conformer": "4", "shape": "C2-C3-N4-C5 151°; C5-C6-C7-C8 -38°", "delta_e_kj_per_mol": 1.4}
{"conformer": "5", "shape": "C2-C3-N4-C5 -84°; C5-C6-C7-C8 -39°", "delta_e_kj_per_mol": 3.6}

## C#CC[N@]1C[C@@H]1C(=C)C

{"conformer": "1", "shape": "C2-C3-N4-C5 160°; C5-C6-C7-C8 20°", "delta_e_kj_per_mol": 0.0}
{"conformer": "2", "shape": "C2-C3-N4-C5 -81°; C5-C6-C7-C8 27°", "delta_e_kj_per_mol": 1.3}
{"conformer": "3", "shape": "C2-C3-N4-C5 -86°; C5-C6-C7-C8 -167°", "delta_e_kj_per_mol": 8.8}
{"conformer": "4", "shape": "C2-C3-N4-C5 16°; C5-C6-C7-C8 -143°", "delta_e_kj_per_mol": 9.9}
{"conformer": "5", "shape": "C2-C3-N4-C5 163°; C5-C6-C7-C8 -142°", "delta_e_kj_per_mol": 10.9}

## C=CCc1cccc(/C=C/C(C)=O)c1

{"conformer": "1", "shape": "C1-C2-C3-C4 1°; C2-C3-C4-C5 -92°; C7-C8-C9-C10 -3°; C9-C10-C11-C12 -1°", "delta_e_kj_per_mol": 0.0}
{"conformer": "2", "shape": "C1-C2-C3-C4 -2°; C2-C3-C4-C5 -84°; C7-C8-C9-C10 -177°; C9-C10-C11-C12 1°", "delta_e_kj_per_mol": 0.0}
{"conformer": "3", "shape": "C1-C2-C3-C4 -118°; C2-C3-C4-C5 -122°; C7-C8-C9-C10 0°; C9-C10-C11-C12 0°", "delta_e_kj_per_mol": 0.1}
{"conformer": "4", "shape": "C1-C2-C3-C4 -118°; C2-C3-C4-C5 -130°; C7-C8-C9-C10 176°; C9-C10-C11-C12 0°", "delta_e_kj_per_mol": 0.3}
{"conformer": "5", "shape": "C1-C2-C3-C4 119°; C2-C3-C4-C5 -66°; C7-C8-C9-C10 174°; C9-C10-C11-C12 0°", "delta_e_kj_per_mol": 0.3}

## CC(C)(C)C[C@H](N)CO

{"conformer": "1", "shape": "C1-C2-C5-C6 53°; C2-C5-C6-N7 -89°; C5-C6-N7-H22 74°; C5-C6-C8-O9 178°; C6-C8-O9-H26 -37°; hydrogen bond O9-H···N7 2.14 Å", "delta_e_kj_per_mol": 0.0}
{"conformer": "2", "shape": "C1-C2-C5-C6 -55°; C2-C5-C6-N7 -140°; C5-C6-N7-H22 69°; C5-C6-C8-O9 -177°; C6-C8-O9-H26 -41°; hydrogen bond O9-H···N7 2.22 Å", "delta_e_kj_per_mol": 2.4}
{"conformer": "3", "shape": "C1-C2-C5-C6 -83°; C2-C5-C6-N7 179°; C5-C6-N7-H22 45°; C5-C6-C8-O9 56°; C6-C8-O9-H26 44°; hydrogen bond O9-H···N7 2.29 Å", "delta_e_kj_per_mol": 5.9}
{"conformer": "4", "shape": "C1-C2-C5-C6 78°; C2-C5-C6-N7 -62°; C5-C6-N7-H22 -171°; C5-C6-C8-O9 -179°; C6-C8-O9-H26 -178°", "delta_e_kj_per_mol": 7.3}
{"conformer": "5", "shape": "C1-C2-C5-C6 -164°; C2-C5-C6-N7 -63°; C5-C6-N7-H22 -166°; C5-C6-C8-O9 179°; C6-C8-O9-H26 71°", "delta_e_kj_per_mol": 7.4}